**Geometry, computed (gas phase, Å, at the energy minimum)**

22
C7H12O3
H -1.661 -4.109 1.072
H 2.105 -1.055 -1.407
H 1.802 -0.232 0.137
C 2.052 -0.089 -0.915
O 1.046 0.656 -1.587
C -1.465 -2.059 0.770
C 0.928 1.986 -1.106
H -0.717 1.625 1.967
C -0.513 1.392 0.929
H 3.015 0.419 -1.002
O -0.714 -0.929 0.909
C -1.337 0.249 0.399
H -2.423 -1.923 0.284
H 0.887 2.906 0.883
H -0.067 -3.353 1.662
H 1.903 2.475 -1.176
O -1.511 0.190 -0.970
H -2.344 0.318 0.820
C 0.421 2.115 0.307
H -0.625 0.172 -1.373
H 0.251 2.487 -1.798
C -1.034 -3.242 1.195

Structure: C=CO[C@H](O)/C=C\COC